# Proton affinities of NCC(N)Cc1ccccc1, computed (gas phase, 298.15 K, ±2 kJ/mol)

| ion formed | atom | proton affinity (kJ/mol) |
| --- | --- | --- |
| NC(C[NH3+])Cc1ccccc1 | N | 975 |
| NCC([NH3+])Cc1ccccc1 | N | 975 |